## Conformers of NCOC(=O)CF (calculated, isolated molecules, atoms numbered as in the SMILES, hydrogens last, ±0.4 kJ/mol)

conformer: shape | energy above the lowest (kJ/mol)
- 1: H8-N1-C2-O3 -62°; N1-C2-O3-C4 -180°; C2-O3-C4-O5 0°; O3-C4-C6-F7 0° | 0.00
- 2: H8-N1-C2-O3 62°; N1-C2-O3-C4 180°; C2-O3-C4-O5 0°; O3-C4-C6-F7 180° | 0.74
- 3: H8-N1-C2-O3 135°; N1-C2-O3-C4 71°; C2-O3-C4-O5 3°; O3-C4-C6-F7 -175° | 5.42
- 4: H8-N1-C2-O3 -117°; N1-C2-O3-C4 177°; C2-O3-C4-O5 0°; O3-C4-C6-F7 178° | 14.04
- 5: H8-N1-C2-O3 -113°; N1-C2-O3-C4 -177°; C2-O3-C4-O5 0°; O3-C4-C6-F7 5° | 15.63